Geometry (calculated, isolated molecules, Å, at the energy minimum)

21
C5H11BClNO2
C 0.3818 1.0349 -1.9279
H -0.4872 0.6726 -2.4707
C 0.6035 0.2258 -0.6783
O -2.2025 -1.4068 -0.7687
C -0.4952 0.2301 0.3713
H -0.6537 1.2934 0.5803
H 2.6139 0.4861 -0.4678
H 1.2485 0.9785 -2.5830
H -1.4037 -1.7571 -1.1821
H 2.3091 -0.9917 1.3702
C 1.7180 -0.0744 1.3598
N 1.7468 0.5644 0.0410
B -1.9256 -0.3881 0.0827
O -2.9548 0.1619 0.7909
H -3.7825 -0.2875 0.6042
C 0.2246 -0.3847 1.5919
H 0.0700 -1.4618 1.6223
H -0.1463 0.0347 2.5231
H 2.1236 0.6078 2.1047
Cl 0.7908 -1.6114 -1.3249
H 0.2211 2.0734 -1.6391
SMILES: C[C@@]1(Cl)NCC[C@@H]1B(O)O